Computed conformers of NC(=O)COC(=O)/C=C\[C@@H]1CO1 (isolated molecules, atoms numbered as in the SMILES, hydrogens last, machine-learned potential, ±0.4 kJ/mol):

conformer	shape	energy above the lowest (kJ/mol)
1	H13-N1-C2-O3 -178°; N1-C2-C4-O5 -2°; C2-C4-O5-C6 176°; C4-O5-C6-O7 0°; O5-C6-C8-C9 -174°	0.0
2	H13-N1-C2-O3 -170°; N1-C2-C4-O5 59°; C2-C4-O5-C6 -88°; C4-O5-C6-O7 4°; O5-C6-C8-C9 -177°; hydrogen bond N1-H···O7 2.08 Å	1.2
3	H13-N1-C2-O3 174°; N1-C2-C4-O5 -6°; C2-C4-O5-C6 -92°; C4-O5-C6-O7 0°; O5-C6-C8-C9 -171°	1.3
4	H13-N1-C2-O3 3°; N1-C2-C4-O5 -7°; C2-C4-O5-C6 172°; C4-O5-C6-O7 1°; O5-C6-C8-C9 -12°; hydrogen bond N1-H···O12 2.09 Å	4.2